Conformers of CS[C@]12CC[C@H]1SC[C@H](NC(=O)Nc1ccsn1)C2, computed (gas phase, atoms numbered as in the SMILES, hydrogens last, from a machine-learned potential, ±0.1 kcal/mol):

conformer: shape | ΔE (kcal/mol)
1: C1-S2-C3-C4 165°; C8-C9-N10-C11 75°; C9-N10-C11-O12 4°; N10-C11-N13-C14 5°; C11-N13-C14-C15 176°; hydrogen bond N10-H···N18 1.94 Å | 0.00
2: C1-S2-C3-C4 165°; C8-C9-N10-C11 -60°; C9-N10-C11-O12 -2°; N10-C11-N13-C14 -3°; C11-N13-C14-C15 -177°; hydrogen bond N10-H···N18 1.93 Å | 0.78
3: C1-S2-C3-C4 166°; C8-C9-N10-C11 151°; C9-N10-C11-O12 -7°; N10-C11-N13-C14 -6°; C11-N13-C14-C15 -177°; hydrogen bond N10-H···N18 1.95 Å | 1.03
4: C1-S2-C3-C4 -76°; C8-C9-N10-C11 -60°; C9-N10-C11-O12 2°; N10-C11-N13-C14 1°; C11-N13-C14-C15 179°; hydrogen bond N10-H···N18 1.93 Å | 2.15
5: C1-S2-C3-C4 64°; C8-C9-N10-C11 75°; C9-N10-C11-O12 11°; N10-C11-N13-C14 -180°; C11-N13-C14-C15 -5° | 2.77